# Calculated geometry (isolated molecules, Å, at the energy minimum)

21
C8H11BrO
H 1.170 0.601 1.473
H 0.145 2.573 -2.531
C -0.127 2.638 -1.477
C 1.728 1.086 -0.606
C -0.479 -1.526 1.218
Br -2.814 -1.602 -0.622
H -2.567 -1.992 1.835
C 0.234 -0.761 0.182
O 1.592 3.388 -0.001
H 0.090 -1.076 -0.846
C 1.030 0.277 0.447
H -0.266 -1.224 2.235
C -1.888 -2.010 0.999
H -0.696 -3.681 1.820
H -0.591 3.599 -1.280
H -0.826 1.827 -1.271
H 2.786 1.196 -0.372
C -0.772 -2.996 0.989
H -0.480 -3.395 0.029
C 1.115 2.478 -0.642
H 1.617 0.602 -1.577

Structure: CC(=O)C/C=C/[C@@H]1C[C@@H]1Br